Conformers (calculated, gas phase, atoms numbered as in the SMILES, hydrogens last, machine-learned potential, ±0.4 kJ/mol)

CC(=O)Nc1ccc2nc(C)[nH]c2c1:

conformer	shape	ΔE (kJ/mol)
1	C1-C2-N4-C5 -178°; C2-N4-C5-C6 179°	0.00
2	C1-C2-N4-C5 -176°; C2-N4-C5-C6 -4°	9.07
3	C1-C2-N4-C5 2°; C2-N4-C5-C6 124°	12.88
4	C1-C2-N4-C5 1°; C2-N4-C5-C6 177°	20.10
5	C1-C2-N4-C5 1°; C2-N4-C5-C6 -3°	22.28

CC(=O)Nc1ccc2nc(C=O)[nH]c2c1:

conformer	shape	ΔE (kJ/mol)
1	C1-C2-N4-C5 178°; C2-N4-C5-C6 -178°; N9-C10-C11-O12 -180°	0.00
2	C1-C2-N4-C5 -178°; C2-N4-C5-C6 -1°; N9-C10-C11-O12 180°	8.02
3	C1-C2-N4-C5 2°; C2-N4-C5-C6 -54°; N9-C10-C11-O12 -180°	16.09
4	C1-C2-N4-C5 0°; C2-N4-C5-C6 -179°; N9-C10-C11-O12 180°	20.07
5	C1-C2-N4-C5 179°; C2-N4-C5-C6 -180°; N9-C10-C11-O12 0°	27.92

CC(=O)Nc1ccc2nc(Cl)[nH]c2c1:

conformer	shape	ΔE (kJ/mol)
1	C1-C2-N4-C5 178°; C2-N4-C5-C6 -178°	0.00
2	C1-C2-N4-C5 176°; C2-N4-C5-C6 5°	9.08
3	C1-C2-N4-C5 2°; C2-N4-C5-C6 -58°	15.06
4	C1-C2-N4-C5 1°; C2-N4-C5-C6 -178°	21.18

CC(=O)Nc1nc2ccc(C(F)(F)F)cc2[nH]1:

conformer	shape	ΔE (kJ/mol)
1	C1-C2-N4-C5 -180°; C2-N4-C5-N6 179°; C9-C10-C11-F12 -87°; hydrogen bond N17-H···O3 2.02 Å	0.00
2	C1-C2-N4-C5 0°; C2-N4-C5-N6 0°; C9-C10-C11-F12 -87°	31.77

CC(=O)Nc1nc2ccc(C)cc2[nH]1:

conformer	shape	ΔE (kJ/mol)
1	C1-C2-N4-C5 -179°; C2-N4-C5-N6 179°; hydrogen bond N14-H···O3 2.05 Å	0.00
2	C1-C2-N4-C5 -1°; C2-N4-C5-N6 0°	30.24

CC(=O)Nc1nc2ccc(F)cc2[nH]1:

conformer	shape	ΔE (kJ/mol)
1	C1-C2-N4-C5 180°; C2-N4-C5-N6 180°; hydrogen bond N14-H···O3 2.03 Å	0.00
2	C1-C2-N4-C5 0°; C2-N4-C5-N6 0°	31.35